**Geometry, computed (gas phase, Å, at the energy minimum)**

31
C11H15NO3S
C 0.017 0.750 -3.243
C 0.025 1.583 0.454
C -0.894 2.702 -1.612
C 0.210 -2.761 1.179
H -2.645 2.092 1.070
H -0.591 -3.022 0.493
H 0.834 -0.195 -1.496
C 0.099 -1.323 1.615
O 1.968 -1.868 -0.604
H -3.105 0.436 1.486
C -0.998 0.732 1.207
H 2.769 -1.901 2.101
H 3.893 -2.980 1.211
C -0.196 1.645 -1.031
O 0.749 -0.841 2.511
H -0.028 2.589 0.873
H -0.813 0.844 2.274
C 2.900 -2.877 1.641
C -2.438 1.040 0.874
H 0.206 -3.421 2.045
H -1.634 3.530 -3.451
N -0.656 1.757 -3.808
S 1.762 -3.050 0.268
H 2.718 -3.677 2.357
H -1.274 3.514 -1.006
O -0.803 -0.670 0.883
H 0.377 -0.016 -3.918
C -1.096 2.713 -2.986
H 1.017 1.189 0.673
C 0.273 0.647 -1.881
H -2.643 0.840 -0.176

Structure: C[C@H](Cc1ccncc1)OC(=O)C[S@](C)=O

27
C12H13NO
C -2.434 1.696 -2.398
H 2.934 -1.874 3.138
C 1.408 0.638 -1.089
H -4.159 1.324 -1.135
C -0.264 -1.605 1.127
H 0.906 2.638 -0.478
C 0.504 1.630 -0.355
C 0.922 -1.280 0.478
H -1.146 -2.264 2.973
C -2.093 1.370 -0.223
H 2.424 0.737 -0.702
C 2.030 -1.790 2.549
N 0.891 -2.101 3.178
H -2.748 1.836 -3.416
H 1.442 0.898 -2.147
C -0.228 -2.006 2.458
C -0.901 1.590 -0.834
H -2.236 1.182 0.827
O -1.095 1.789 -2.171
C 2.096 -1.382 1.224
H 1.611 -1.455 -1.529
H 0.496 1.414 0.714
H 3.056 -1.150 0.781
H -1.209 -1.544 0.603
C -3.096 1.443 -1.245
C 0.944 -0.814 -0.951
H -0.055 -0.919 -1.378

Structure: c1coc(CCCc2ccncc2)c1

32
C13H13N5O
N 1.305 -0.157 -3.041
H -2.071 1.384 2.618
H 1.768 1.448 0.456
C -0.795 -1.599 0.530
N -2.276 1.812 0.042
C -1.700 0.762 0.618
H -1.794 -1.060 2.830
C -0.904 -0.454 2.651
H 1.161 2.844 -1.527
H 1.911 -2.320 0.212
N -2.641 1.728 -1.237
C 1.790 -0.375 -0.688
C -1.486 -0.421 -0.108
C 1.303 1.777 -1.621
C -1.274 0.900 2.053
C 1.636 1.000 -0.521
O 1.781 -0.220 2.597
H -0.403 1.556 2.098
C 2.092 -1.280 0.485
H -0.149 -2.067 -0.205
H 0.887 1.733 -3.732
H 1.720 -1.956 -2.141
N -1.874 -0.526 -1.366
H -1.544 -2.340 0.823
C -2.434 0.580 -1.870
C 1.613 -0.890 -1.970
C 1.148 1.155 -2.855
H -2.750 0.548 -2.903
H 3.133 -1.187 0.788
C 1.273 -0.859 1.692
N -0.061 -1.179 1.706
H -0.363 -0.334 3.583

Structure: O=C(Cc1cccnc1)N1CCc2nncnc2C1